Computed conformers (gas phase, atoms numbered as in the SMILES, hydrogens last, ±0.1 kcal/mol):

**CN(/C=C\[C@H]1CO1)CC1CC1**

conformer,shape,ΔE (kcal/mol)
1,C1-N2-C3-C4 1°; C3-C4-C5-C6 -168°; C1-N2-C8-C9 -71°; N2-C8-C9-C10 88°,0.00
2,C1-N2-C3-C4 -176°; C3-C4-C5-C6 -168°; C1-N2-C8-C9 -62°; N2-C8-C9-C10 -153°,0.75
3,C1-N2-C3-C4 5°; C3-C4-C5-C6 -137°; C1-N2-C8-C9 68°; N2-C8-C9-C10 -159°,0.84
4,C1-N2-C3-C4 168°; C3-C4-C5-C6 -154°; C1-N2-C8-C9 -71°; N2-C8-C9-C10 157°,1.02

**CN(/C=C\[C@H]1CO1)CCN**

conformer,shape,ΔE (kcal/mol)
1,C1-N2-C3-C4 -12°; C3-C4-C5-C6 -121°; C1-N2-C8-C9 65°; N2-C8-C9-N10 55°; C8-C9-N10-H23 -63°,0.00
2,C1-N2-C3-C4 3°; C3-C4-C5-C6 -167°; C1-N2-C8-C9 -71°; N2-C8-C9-N10 -61°; C8-C9-N10-H23 -63°,0.37
3,C1-N2-C3-C4 169°; C3-C4-C5-C6 -150°; C1-N2-C8-C9 -73°; N2-C8-C9-N10 -169°; C8-C9-N10-H23 63°,0.94
4,C1-N2-C3-C4 168°; C3-C4-C5-C6 -165°; C1-N2-C8-C9 104°; N2-C8-C9-N10 -57°; C8-C9-N10-H23 69°,1.25

**CN(/C=C/[C@H]1CO1)C[SiH3]**

conformer,shape,ΔE (kcal/mol)
1,C1-N2-C3-C4 -8°; C3-C4-C5-C6 158°; C1-N2-C8-Si9 -67°,0.00
2,C1-N2-C3-C4 148°; C3-C4-C5-C6 -66°; C1-N2-C8-Si9 135°,0.67
3,C1-N2-C3-C4 -9°; C3-C4-C5-C6 -75°; C1-N2-C8-Si9 -69°,0.82
4,C1-N2-C3-C4 -150°; C3-C4-C5-C6 -75°; C1-N2-C8-Si9 -132°,0.94
5,C1-N2-C3-C4 152°; C3-C4-C5-C6 35°; C1-N2-C8-Si9 129°,1.76

**CN(/C=C\[C@H]1CO1)C[SiH3]**

conformer,shape,ΔE (kcal/mol)
1,C1-N2-C3-C4 -179°; C3-C4-C5-C6 -174°; C1-N2-C8-Si9 88°,0.00
2,C1-N2-C3-C4 164°; C3-C4-C5-C6 -138°; C1-N2-C8-Si9 -69°,0.67
3,C1-N2-C3-C4 36°; C3-C4-C5-C6 -178°; C1-N2-C8-Si9 -69°,1.19
4,C1-N2-C3-C4 0°; C3-C4-C5-C6 -128°; C1-N2-C8-Si9 69°,1.48

**CN(/C=C/[C@H]1CO1)Cc1ccc(Cl)cc1**

conformer,shape,ΔE (kcal/mol)
1,C1-N2-C3-C4 9°; C3-C4-C5-C6 -65°; C1-N2-C8-C9 -66°; N2-C8-C9-C10 -47°,0.00
2,C1-N2-C3-C4 -158°; C3-C4-C5-C6 159°; C1-N2-C8-C9 66°; N2-C8-C9-C10 -142°,0.53
3,C1-N2-C3-C4 148°; C3-C4-C5-C6 -68°; C1-N2-C8-C9 148°; N2-C8-C9-C10 -30°,0.75
4,C1-N2-C3-C4 6°; C3-C4-C5-C6 33°; C1-N2-C8-C9 60°; N2-C8-C9-C10 -140°,1.00
5,C1-N2-C3-C4 158°; C3-C4-C5-C6 -64°; C1-N2-C8-C9 -73°; N2-C8-C9-C10 -20°,1.30